Effects of one substituent, computed (gas phase, 298.15 K, machine-learned potential, ±0.6 kcal/mol)

Deprotonation enthalpy

{"substituent": "methylsulfonyl", "molecule": "CS(=O)(=O)CF", "product": "CS(=O)(=O)[CH-]F", "deprotonation_enthalpy_kcal_per_mol": 366.0}
{"substituent": "methylsulfinyl", "molecule": "CS(=O)CF", "product": "CS(=O)[CH-]F", "deprotonation_enthalpy_kcal_per_mol": 371.6}
{"substituent": "cyano", "molecule": "N#CCF", "product": "N#C[CH-]F", "deprotonation_enthalpy_kcal_per_mol": 370.2}
{"substituent": "carboxy", "molecule": "O=C(O)CF", "product": "O=C(O)[CH-]F", "deprotonation_enthalpy_kcal_per_mol": 367.7}
{"substituent": "nitro", "molecule": "O=[N+]([O-])CF", "product": "O=[N+]([O-])[CH-]F", "deprotonation_enthalpy_kcal_per_mol": 354.4}
{"substituent": "formyl", "molecule": "O=CCF", "product": "O=C[CH-]F", "deprotonation_enthalpy_kcal_per_mol": 361.5}
{"substituent": "methoxycarbonyl", "molecule": "COC(=O)CF", "product": "COC(=O)[CH-]F", "deprotonation_enthalpy_kcal_per_mol": 370.6}
{"substituent": "carbamoyl", "molecule": "NC(=O)CF", "product": "NC(=O)[CH-]F", "deprotonation_enthalpy_kcal_per_mol": 376.0}
{"substituent": "acetyl", "molecule": "CC(=O)CF", "product": "CC(=O)[CH-]F", "deprotonation_enthalpy_kcal_per_mol": 365.6}

Hydration of the carbonyl group with O

{"substituent": "carboxy", "molecule": "CC(=O)NC(=O)C(=O)C(=O)O", "product": "CC(=O)NC(=O)C(O)(O)C(=O)O", "reaction_enthalpy_kcal_per_mol": -12.7}
{"substituent": "isopropenyl", "molecule": "C=C(C)C(=O)C(=O)NC(C)=O", "product": "C=C(C)C(O)(O)C(=O)NC(C)=O", "reaction_enthalpy_kcal_per_mol": -6.8}
{"substituent": "cyclobutyl", "molecule": "CC(=O)NC(=O)C(=O)C1CCC1", "product": "CC(=O)NC(=O)C(O)(O)C1CCC1", "reaction_enthalpy_kcal_per_mol": -7.3}
{"substituent": "4-aminophenyl", "molecule": "CC(=O)NC(=O)C(=O)c1ccc(N)cc1", "product": "CC(=O)NC(=O)C(O)(O)c1ccc(N)cc1", "reaction_enthalpy_kcal_per_mol": -3.6}
{"substituent": "H", "molecule": "CC(=O)NC(=O)C=O", "product": "CC(=O)NC(=O)C(O)O", "reaction_enthalpy_kcal_per_mol": -9.1}
{"substituent": "methoxymethyl", "molecule": "COCC(=O)C(=O)NC(C)=O", "product": "COCC(O)(O)C(=O)NC(C)=O", "reaction_enthalpy_kcal_per_mol": -9.9}

Loss of hydrogen from the alcohol

{"substituent": "trifluoromethyl", "molecule": "C[Si](C)(C)CC(=O)CC(O)C(F)(F)F", "product": "C[Si](C)(C)CC(=O)CC(=O)C(F)(F)F + [H][H]", "reaction_enthalpy_kcal_per_mol": 26.0}
{"substituent": "H", "molecule": "C[Si](C)(C)CC(=O)CCO", "product": "C[Si](C)(C)CC(=O)CC=O + [H][H]", "reaction_enthalpy_kcal_per_mol": 20.7}
{"substituent": "benzyl", "molecule": "C[Si](C)(C)CC(=O)CC(O)Cc1ccccc1", "product": "C[Si](C)(C)CC(=O)CC(=O)Cc1ccccc1 + [H][H]", "reaction_enthalpy_kcal_per_mol": 17.1}
{"substituent": "chloromethyl", "molecule": "C[Si](C)(C)CC(=O)CC(O)CCl", "product": "C[Si](C)(C)CC(=O)CC(=O)CCl + [H][H]", "reaction_enthalpy_kcal_per_mol": 19.6}
{"substituent": "vinyl", "molecule": "C=CC(O)CC(=O)C[Si](C)(C)C", "product": "C=CC(=O)CC(=O)C[Si](C)(C)C + [H][H]", "reaction_enthalpy_kcal_per_mol": 15.6}
{"substituent": "formyl", "molecule": "C[Si](C)(C)CC(=O)CC(O)C=O", "product": "C[Si](C)(C)CC(=O)CC(=O)C=O + [H][H]", "reaction_enthalpy_kcal_per_mol": 21.9}